## Isomers (computed, isolated molecules, 298.15 K)

### C11H11NO2 (±1 kJ/mol)

isomer: ΔH relative to the lowest isomer listed (kJ/mol)
- N#C[C@H](COc1ccccc1)[C@@H]1CO1: 1
- N#C[C@H](COc1ccccc1)[C@H]1CO1: 0

### C13H11N7OS (±4 kJ/mol)

- c1cc2n[nH]c(CO[C@H](c3cnsc3)c3nc[nH]n3)c2cn1: 111
- O=C(Nc1ccncn1)c1ccc(NCc2nnns2)cc1: 44
- NC(=O)/C(=N\CNc1nnsn1)c1ccc2ncccc2c1: 0

### C4H10N2O2 (±1.5 kJ/mol)

- CCN(CN)C(=O)O: 0
- CC(C)N(N)C(=O)O: 67
- C[C@H](NCN)C(=O)O: 39
- CN(C)[C@H](N)C(=O)O: 70

### C8H11FS (±0.8 kJ/mol)

- CS/C=C/C=C\C=C\CF: 6
- CS/C=C/C=C/C=C/CF: 0
- CS/C=C/C=C/C=C\CF: 6
- CS/C=C/C=C\C=C/CF: 13

### C10H18O2 (±2 kJ/mol)

- COC[C@H]1CC[C@H](C(C)C)C1=O: 41
- C=C[C@H](CC)OC(=O)CC(C)C: 15
- CC(=O)C1(CCO)CCCCC1: 0
- CC(C)(C)CC(=O)/C=C\CCO: 59

### C11H9F3O (±3 kJ/mol)

- C=C(c1ccc(C(F)(F)F)cc1)[C@H]1CO1: 24
- FC(F)(F)[C@@H]1C=C[C@@H](c2ccco2)C=C1: 0
- C#C[C@H](O)Cc1ccc(C(F)(F)F)cc1: 38
- FC(F)(F)CC=C=COc1ccccc1: 62